Conformers of CN(/C=C/CCl)CCO, computed (gas phase, atoms numbered as in the SMILES, hydrogens last, from a machine-learned potential, ±0.4 kJ/mol)

| conformer | shape | relative energy (kJ/mol) |
| --- | --- | --- |
| 1 | C1-N2-C3-C4 -9°; C3-C4-C5-Cl6 108°; C1-N2-C7-C8 77°; N2-C7-C8-O9 57°; C7-C8-O9-H21 -45° | 0.00 |
| 2 | C1-N2-C3-C4 -9°; C3-C4-C5-Cl6 -112°; C1-N2-C7-C8 79°; N2-C7-C8-O9 58°; C7-C8-O9-H21 -46° | 0.28 |
| 3 | C1-N2-C3-C4 -10°; C3-C4-C5-Cl6 108°; C1-N2-C7-C8 145°; N2-C7-C8-O9 -57°; C7-C8-O9-H21 48° | 3.63 |
| 4 | C1-N2-C3-C4 151°; C3-C4-C5-Cl6 113°; C1-N2-C7-C8 134°; N2-C7-C8-O9 -59°; C7-C8-O9-H21 54° | 4.63 |
| 5 | C1-N2-C3-C4 -4°; C3-C4-C5-Cl6 106°; C1-N2-C7-C8 -76°; N2-C7-C8-O9 67°; C7-C8-O9-H21 -178° | 5.27 |